**Reaction enthalpies from bond strengths, calculated (isolated molecules, 298.15 K, bond dissociation enthalpies in kJ/mol, ±2 kJ/mol)**

N#CCC(O)C=Cc1cccs1 + Br (hydrogen bromide) → OC(Br)C=Cc1cccs1 + CC#N (acetonitrile): ΔH 9 kJ/mol
  broken: C-C in N#CCC(O)C=Cc1cccs1 252, Br-H in Br (hydrogen bromide) 365
  formed: C-Br in OC(Br)C=Cc1cccs1 205, C-H in CC#N (acetonitrile) 403

FC(S)CBr + [H][H] (hydrogen) → S (hydrogen sulfide) + FCCBr: ΔH -47 kJ/mol
  broken: S-C in FC(S)CBr 300, H-H in [H][H] (hydrogen) 435
  formed: S-H in S (hydrogen sulfide) 380, C-H in FCCBr 402